# Calculated effects of one substituent (isolated molecules, 298.15 K, ±2 kJ/mol)

## Bond dissociation enthalpy

substituent: molecule | product | bond dissociation enthalpy (kJ/mol)
- cyclopropyl: Clc1cccc(C2CC2)c1 | Clc1cc[c]c(C2CC2)c1 + [H] | 472
- aminomethyl: NCc1cccc(Cl)c1 | NCc1[c]ccc(Cl)c1 + [H] | 474
- ethyl: CCc1cccc(Cl)c1 | CCc1[c]ccc(Cl)c1 + [H] | 474
- hydroxymethyl: OCc1cccc(Cl)c1 | OCc1[c]ccc(Cl)c1 + [H] | 474
- acetamido: CC(=O)Nc1cccc(Cl)c1 | CC(=O)Nc1[c]ccc(Cl)c1 + [H] | 476
- amino: Nc1cccc(Cl)c1 | Nc1[c]ccc(Cl)c1 + [H] | 477
- trifluoromethyl: FC(F)(F)c1cccc(Cl)c1 | FC(F)(F)c1[c]ccc(Cl)c1 + [H] | 481
- nitro: O=[N+]([O-])c1cccc(Cl)c1 | O=[N+]([O-])c1[c]ccc(Cl)c1 + [H] | 486

substituent: molecule | product | bond dissociation enthalpy (kJ/mol)
- ethynyl: C#CCC(CC=O)OC(F)(F)F | C#CC[C](CC=O)OC(F)(F)F + [H] | 414
- H: CC(CC=O)OC(F)(F)F | C[C](CC=O)OC(F)(F)F + [H] | 414
- ethyl: CCCC(CC=O)OC(F)(F)F | CCC[C](CC=O)OC(F)(F)F + [H] | 416
- isopropenyl: C=C(C)CC(CC=O)OC(F)(F)F | C=C(C)C[C](CC=O)OC(F)(F)F + [H] | 417
- acetoxy: CC(=O)OCC(CC=O)OC(F)(F)F | CC(=O)OC[C](CC=O)OC(F)(F)F + [H] | 418
- hydroxymethyl: O=CCC(CCO)OC(F)(F)F | O=CC[C](CCO)OC(F)(F)F + [H] | 418
- 4-methylphenyl: Cc1ccc(CC(CC=O)OC(F)(F)F)cc1 | Cc1ccc(C[C](CC=O)OC(F)(F)F)cc1 + [H] | 418

## Proton affinity

substituent: molecule | product | proton affinity (kJ/mol)
- fluoro: Fc1ccnc(Cl)n1 | Fc1ccnc(Cl)[nH+]1 | 826
- methylsulfonyl: CS(=O)(=O)c1ccnc(Cl)n1 | CS(=O)(=O)c1ccnc(Cl)[nH+]1 | 846
- formyl: O=Cc1ccnc(Cl)n1 | O=Cc1ccnc(Cl)[nH+]1 | 855
- ethynyl: C#Cc1ccnc(Cl)n1 | C#Cc1ccnc(Cl)[nH+]1 | 877
- methylthio: CSc1ccnc(Cl)n1 | CSc1ccnc(Cl)[nH+]1 | 883
- methoxycarbonyl: COC(=O)c1ccnc(Cl)n1 | COC(=O)c1ccnc(Cl)[nH+]1 | 887
- acetoxy: CC(=O)Oc1ccnc(Cl)n1 | CC(=O)Oc1ccnc(Cl)[nH+]1 | 889
- benzyl: Clc1nccc(Cc2ccccc2)n1 | Clc1nccc(Cc2ccccc2)[nH+]1 | 915